Calculated bond lengths and angles (gas phase, atoms numbered as in the SMILES, hydrogens last)

**CC(=O)/C(C)=C\Cl**

{"bond": "C1-C2", "length_angstrom": 1.503}
{"bond": "C2=O3", "length_angstrom": 1.217}
{"bond": "C2-C4", "length_angstrom": 1.497}
{"bond": "C4-C5", "length_angstrom": 1.503}
{"bond": "C4=C6", "length_angstrom": 1.340}
{"bond": "C6-Cl7", "length_angstrom": 1.722}

{"angle": "C1-C2-O3", "value_degrees": 120.3}
{"angle": "C1-C2-C4", "value_degrees": 122.3}
{"angle": "O3-C2-C4", "value_degrees": 117.4}
{"angle": "C2-C4-C5", "value_degrees": 114.2}
{"angle": "C2-C4-C6", "value_degrees": 127.9}
{"angle": "C5-C4-C6", "value_degrees": 117.9}
{"angle": "C4-C6-Cl7", "value_degrees": 128.6}

**CC(=O)/C(C)=C/S(C)(=O)=O**

{"bond": "C1-C2", "length_angstrom": 1.506}
{"bond": "C2=O3", "length_angstrom": 1.213}
{"bond": "C2-C4", "length_angstrom": 1.507}
{"bond": "C4-C5", "length_angstrom": 1.495}
{"bond": "C4=C6", "length_angstrom": 1.340}
{"bond": "C6-S7", "length_angstrom": 1.767}
{"bond": "S7-C8", "length_angstrom": 1.766}
{"bond": "S7=O9", "length_angstrom": 1.432}
{"bond": "S7=O10", "length_angstrom": 1.432}

{"angle": "C1-C2-O3", "value_degrees": 121.3}
{"angle": "C1-C2-C4", "value_degrees": 120.0}
{"angle": "O3-C2-C4", "value_degrees": 118.7}
{"angle": "C2-C4-C5", "value_degrees": 114.9}
{"angle": "C2-C4-C6", "value_degrees": 118.7}
{"angle": "C5-C4-C6", "value_degrees": 126.3}
{"angle": "C4-C6-S7", "value_degrees": 126.0}
{"angle": "C6-S7-C8", "value_degrees": 103.6}
{"angle": "C6-S7-O9", "value_degrees": 105.8}
{"angle": "C6-S7-O10", "value_degrees": 110.0}
{"angle": "C8-S7-O9", "value_degrees": 108.0}
{"angle": "C8-S7-O10", "value_degrees": 107.9}
{"angle": "O9-S7-O10", "value_degrees": 120.3}

**CC(=O)/C(C)=C\S(C)(=O)=O**

{"bond": "C1-C2", "length_angstrom": 1.498}
{"bond": "C2=O3", "length_angstrom": 1.212}
{"bond": "C2-C4", "length_angstrom": 1.512}
{"bond": "C4-C5", "length_angstrom": 1.499}
{"bond": "C4=C6", "length_angstrom": 1.334}
{"bond": "C6-S7", "length_angstrom": 1.758}
{"bond": "S7-C8", "length_angstrom": 1.763}
{"bond": "S7=O9", "length_angstrom": 1.432}
{"bond": "S7=O10", "length_angstrom": 1.436}

{"angle": "C1-C2-O3", "value_degrees": 123.7}
{"angle": "C1-C2-C4", "value_degrees": 117.4}
{"angle": "O3-C2-C4", "value_degrees": 118.7}
{"angle": "C2-C4-C5", "value_degrees": 114.7}
{"angle": "C2-C4-C6", "value_degrees": 122.9}
{"angle": "C5-C4-C6", "value_degrees": 122.4}
{"angle": "C4-C6-S7", "value_degrees": 122.8}
{"angle": "C6-S7-C8", "value_degrees": 104.0}
{"angle": "C6-S7-O9", "value_degrees": 106.9}
{"angle": "C6-S7-O10", "value_degrees": 108.2}
{"angle": "C8-S7-O9", "value_degrees": 108.7}
{"angle": "C8-S7-O10", "value_degrees": 107.6}
{"angle": "O9-S7-O10", "value_degrees": 120.3}

**CC(=O)/C=C(\C)CCO**

{"bond": "C1-C2", "length_angstrom": 1.508}
{"bond": "C2=O3", "length_angstrom": 1.218}
{"bond": "C2-C4", "length_angstrom": 1.481}
{"bond": "C4=C5", "length_angstrom": 1.346}
{"bond": "C5-C6", "length_angstrom": 1.500}
{"bond": "C5-C7", "length_angstrom": 1.502}
{"bond": "C7-C8", "length_angstrom": 1.528}
{"bond": "C8-O9", "length_angstrom": 1.415}

{"angle": "C1-C2-O3", "value_degrees": 121.3}
{"angle": "C1-C2-C4", "value_degrees": 115.4}
{"angle": "O3-C2-C4", "value_degrees": 123.3}
{"angle": "C2-C4-C5", "value_degrees": 126.1}
{"angle": "C4-C5-C6", "value_degrees": 124.5}
{"angle": "C4-C5-C7", "value_degrees": 119.4}
{"angle": "C6-C5-C7", "value_degrees": 116.0}
{"angle": "C5-C7-C8", "value_degrees": 110.7}
{"angle": "C7-C8-O9", "value_degrees": 112.0}

**CC(=O)/C=C(/C)N**

{"bond": "C1-C2", "length_angstrom": 1.510}
{"bond": "C2=O3", "length_angstrom": 1.236}
{"bond": "C2-C4", "length_angstrom": 1.442}
{"bond": "C4=C5", "length_angstrom": 1.369}
{"bond": "C5-C6", "length_angstrom": 1.497}
{"bond": "C5-N7", "length_angstrom": 1.344}

{"angle": "C1-C2-O3", "value_degrees": 119.6}
{"angle": "C1-C2-C4", "value_degrees": 117.2}
{"angle": "O3-C2-C4", "value_degrees": 123.2}
{"angle": "C2-C4-C5", "value_degrees": 122.7}
{"angle": "C4-C5-C6", "value_degrees": 121.6}
{"angle": "C4-C5-N7", "value_degrees": 122.4}
{"angle": "C6-C5-N7", "value_degrees": 116.0}